# Conformers (calculated, gas phase, atoms numbered as in the SMILES, hydrogens last, ±0.004 eV)

## OCc1nc(C(F)(F)F)c(F)[nH]1

conformer: shape | relative energy (eV)
1: H13-O1-C2-C3 73°; O1-C2-C3-N4 -144°; N4-C5-C6-F7 60° | 0.000
2: H13-O1-C2-C3 179°; O1-C2-C3-N4 179°; N4-C5-C6-F7 1° | 0.049

16
OCc1nc(C(F)(F)F)c(F)[nH]1 conformer 1, 0.000 eV
O 2.2722 0.7518 -2.0966
C 1.9782 1.0708 -0.7456
C 0.7786 0.3302 -0.2586
N -0.1340 0.7765 0.5624
C -1.0180 -0.2672 0.7457
C -2.2139 -0.1327 1.6134
F -3.0273 0.8401 1.1929
F -2.9158 -1.2711 1.6236
F -1.8876 0.1532 2.8762
C -0.6087 -1.3336 0.0067
F -1.1043 -2.5370 -0.1778
N 0.5361 -0.9639 -0.6300
H 1.6159 1.1744 -2.6546
H 2.8594 0.7798 -0.1763
H 1.8072 2.1351 -0.5884
H 1.0621 -1.5064 -1.2931

16
OCc1nc(C(F)(F)F)c(F)[nH]1 conformer 2, 0.049 eV
O -0.5726 2.6557 -1.4099
C -1.0375 2.0625 -0.2068
C -0.3581 0.7393 -0.0967
N -0.4906 -0.1241 0.8742
C 0.3239 -1.1850 0.5382
C 0.4711 -2.3993 1.3857
F -0.2885 -2.3304 2.4703
F 0.1319 -3.5123 0.7173
F 1.7403 -2.5739 1.7852
C 0.9339 -0.9200 -0.6484
F 1.7898 -1.6076 -1.3749
N 0.5038 0.3028 -1.0587
H -1.0020 3.5041 -1.5211
H -0.7859 2.6706 0.6636
H -2.1184 1.9141 -0.2256
H 0.7590 0.8035 -1.8926

## C=CC[C@@H]1CC[C@H](C)CC1

1: C1-C2-C3-C4 -121°; C2-C3-C4-C5 -173°; C3 on C4 axial; C8 on C7 equatorial | 0.000
2: C1-C2-C3-C4 111°; C2-C3-C4-C5 -173°; C3 on C4 axial; C8 on C7 equatorial | 0.030
3: C1-C2-C3-C4 8°; C2-C3-C4-C5 -165°; C3 on C4 axial; C8 on C7 equatorial | 0.059
4: C1-C2-C3-C4 -117°; C2-C3-C4-C5 65°; C3 on C4 axial; C8 on C7 equatorial | 0.153
5: C1-C2-C3-C4 -119°; C2-C3-C4-C5 -171° | 0.203

## C=C[C@H](OC(=O)C[SiH3])C(=O)O

1: C1-C2-C3-O4 1°; C2-C3-O4-C5 172°; C3-O4-C5-O6 -4°; O4-C5-C7-Si8 -83°; C2-C3-C9-O10 -72° | 0.000
2: C1-C2-C3-O4 -132°; C2-C3-O4-C5 178°; C3-O4-C5-O6 -3°; O4-C5-C7-Si8 -83°; C2-C3-C9-O10 -85° | 0.019
3: C1-C2-C3-O4 -2°; C2-C3-O4-C5 168°; C3-O4-C5-O6 -1°; O4-C5-C7-Si8 77°; C2-C3-C9-O10 -71° | 0.024
4: C1-C2-C3-O4 -2°; C2-C3-O4-C5 169°; C3-O4-C5-O6 -2°; O4-C5-C7-Si8 67°; C2-C3-C9-O10 -72° | 0.025
5: C1-C2-C3-O4 3°; C2-C3-O4-C5 169°; C3-O4-C5-O6 -5°; O4-C5-C7-Si8 -179°; C2-C3-C9-O10 110° | 0.037

## C#C/C=C(\O)C[Si](C)(C)C

1: C3-C4-O5-H13 -2°; C3-C4-C6-Si7 -104°; C4-C6-Si7-C8 -65° | 0.000
2: C3-C4-O5-H13 0°; C3-C4-C6-Si7 0°; C4-C6-Si7-C8 62° | 0.113
3: C3-C4-O5-H13 179°; C3-C4-C6-Si7 -102°; C4-C6-Si7-C8 -61° | 0.225
4: C3-C4-O5-H13 180°; C3-C4-C6-Si7 1°; C4-C6-Si7-C8 62° | 0.312

## C[C@H]1CCCC[C@H](CNc2ncns2)C1

1: C6-C7-C8-N9 67°; C7-C8-N9-C10 75°; C8-N9-C10-N11 -168° | 0.000
2: C6-C7-C8-N9 53°; C7-C8-N9-C10 -103°; C8-N9-C10-N11 170° | 0.035
3: C6-C7-C8-N9 165°; C7-C8-N9-C10 -179°; C8-N9-C10-N11 -169° | 0.039
4: C6-C7-C8-N9 178°; C7-C8-N9-C10 -164°; C8-N9-C10-N11 14° | 0.067
5: C6-C7-C8-N9 57°; C7-C8-N9-C10 -167°; C8-N9-C10-N11 13° | 0.073